## Computed isomers of C7H8N2O2 (isolated molecules, 298.15 K, ±2 kJ/mol)

isomer	ΔH relative to the lowest isomer listed (kJ/mol)
NC(=O)c1ccccc1NO	0
CC(=O)COc1ccnnc1	83
C=C(C)n1ccc([N+](=O)[O-])c1	249